Computed electron affinities of radicals (gas phase, 298.15 K, from a machine-learned potential, ±0.018 eV)

radical	anion	electron affinity (eV)
NCP[O]	NCP[O-]	1.932
NCP[S]	NCP[S-]	2.323
[NH]c1ccc(PCN)cc1	[NH-]c1ccc(PCN)cc1	2.057
[NH]c1ccc(CPC(=O)O)cc1	[NH-]c1ccc(CPC(=O)O)cc1	1.796
[NH]c1ccc(CPC(F)F)cc1	[NH-]c1ccc(CPC(F)F)cc1	1.923
[O]C(=O)CCP	O=C([O-])CCP	3.549
O=C(O)[CH]CP	O=C(O)[CH-]CP	1.820